Conformers of CP(C)[C@@]1(/C=N\O)c2cnsc2[C@H]1C=O (computed, gas phase, atoms numbered as in the SMILES, hydrogens last, machine-learned potential, ±0.1 kcal/mol)

conformer	shape	ΔE (kcal/mol)
1	C1-P2-C4-C5 -61°; P2-C4-C5-N6 -78°; C5-N6-O7-H23 178°; C12-C13-C14-O15 -13°	0.00
2	C1-P2-C4-C5 -63°; P2-C4-C5-N6 95°; C5-N6-O7-H23 177°; C12-C13-C14-O15 -169°	0.47
3	C1-P2-C4-C5 -167°; P2-C4-C5-N6 100°; C5-N6-O7-H23 177°; C12-C13-C14-O15 -11°	1.04
4	C1-P2-C4-C5 80°; P2-C4-C5-N6 -95°; C5-N6-O7-H23 -179°; C12-C13-C14-O15 -6°	1.98